Enthalpies of isomers (calculated, gas phase, 298.15 K, ±0.01 eV):

**C12H13BrS**

| isomer | relative enthalpy (eV) |
| --- | --- |
| C=C[C@H](Br)S/C=C\c1ccc(C)cc1 | 0.037 |
| C=C[C@H](Br)S/C=C/c1ccc(C)cc1 | 0.000 |

**C12H11ClO**

| isomer | relative enthalpy (eV) |
| --- | --- |
| O=C/C=C\[C@H]1C[C@H]1c1ccc(Cl)cc1 | 0.120 |
| O=C/C=C\[C@H]1C[C@@H]1c1ccc(Cl)cc1 | 0.085 |
| O=C/C=C/[C@H]1C[C@H]1c1ccc(Cl)cc1 | 0.001 |
| O=C/C=C/[C@H]1C[C@@H]1c1ccc(Cl)cc1 | 0.000 |

**C14H16N2O2**

| isomer | relative enthalpy (eV) |
| --- | --- |
| C=C[C@H](N/C=C\c1ccc([N+](=O)[O-])cc1)C1CC1 | 0.072 |
| C=C[C@H](N/C=C/c1ccc([N+](=O)[O-])cc1)C1CC1 | 0.000 |